## Conformers (calculated, isolated molecules, atoms numbered as in the SMILES, hydrogens last, machine-learned potential, ±0.4 kJ/mol)

### CC(=O)Nc1ccc(Oc2ccccc2)cc1

| conformer | shape | relative energy (kJ/mol) |
| --- | --- | --- |
| 1 | C1-C2-N4-C5 177°; C2-N4-C5-C6 -177°; C7-C8-O9-C10 141°; C8-O9-C10-C11 147° | 0.0 |
| 2 | C1-C2-N4-C5 178°; C2-N4-C5-C6 -177°; C7-C8-O9-C10 49°; C8-O9-C10-C11 -151° | 0.2 |
| 3 | C1-C2-N4-C5 -178°; C2-N4-C5-C6 0°; C7-C8-O9-C10 -100°; C8-O9-C10-C11 9° | 0.5 |
| 4 | C1-C2-N4-C5 177°; C2-N4-C5-C6 -177°; C7-C8-O9-C10 177°; C8-O9-C10-C11 -88° | 1.8 |
| 5 | C1-C2-N4-C5 -1°; C2-N4-C5-C6 54°; C7-C8-O9-C10 133°; C8-O9-C10-C11 -31° | 9.7 |

### OC[C@H](F)c1cccs1

| conformer | shape | relative energy (kJ/mol) |
| --- | --- | --- |
| 1 | H10-O1-C2-C3 57°; O1-C2-C3-F4 -59°; C2-C3-C5-C6 -125° | 0.0 |
| 2 | H10-O1-C2-C3 -59°; O1-C2-C3-F4 59°; C2-C3-C5-C6 -139° | 2.7 |
| 3 | H10-O1-C2-C3 -62°; O1-C2-C3-F4 -177°; C2-C3-C5-C6 -115° | 4.0 |
| 4 | H10-O1-C2-C3 53°; O1-C2-C3-F4 65°; C2-C3-C5-C6 97° | 8.8 |
| 5 | H10-O1-C2-C3 169°; O1-C2-C3-F4 -68°; C2-C3-C5-C6 -120° | 10.8 |

### CS(=O)(=O)[C@H]1C(=O)OC[C@@H]1S

| conformer | shape | relative energy (kJ/mol) |
| --- | --- | --- |
| 1 | C1-S2-C5-C6 66°; C9-C10-S11-H19 -52° | 0.0 |
| 2 | C1-S2-C5-C6 66°; C9-C10-S11-H19 178° | 0.2 |
| 3 | C1-S2-C5-C6 63°; C9-C10-S11-H19 65° | 3.6 |
| 4 | C1-S2-C5-C6 64°; C9-C10-S11-H19 49° | 11.1 |
| 5 | C1-S2-C5-C6 -36°; C9-C10-S11-H19 178° | 11.4 |

### C=CCC[C@H](Br)CC

| conformer | shape | relative energy (kJ/mol) |
| --- | --- | --- |
| 1 | C1-C2-C3-C4 115°; C2-C3-C4-C5 -61°; C3-C4-C5-Br6 -64°; C4-C5-C7-C8 -175° | 0.0 |
| 2 | C1-C2-C3-C4 114°; C2-C3-C4-C5 -62°; C3-C4-C5-Br6 -64°; C4-C5-C7-C8 -68° | 2.8 |
| 3 | C1-C2-C3-C4 -121°; C2-C3-C4-C5 -175°; C3-C4-C5-Br6 -65°; C4-C5-C7-C8 -174° | 3.1 |
| 4 | C1-C2-C3-C4 -121°; C2-C3-C4-C5 58°; C3-C4-C5-Br6 -173°; C4-C5-C7-C8 -175° | 3.8 |
| 5 | C1-C2-C3-C4 -122°; C2-C3-C4-C5 60°; C3-C4-C5-Br6 -177°; C4-C5-C7-C8 53° | 4.3 |

### O=S(=O)(CCCO)[C@](c1nc[nH]n1)(c1nnncc1F)C(F)(F)F

| conformer | shape | relative energy (kJ/mol) |
| --- | --- | --- |
| 1 | O1-S2-C4-C5 53°; S2-C4-C5-C6 56°; C4-C5-C6-O7 48°; C5-C6-O7-H31 -88°; O1-S2-C8-C9 45°; hydrogen bond O7-H···O3 2.17 Å | 0.0 |
| 2 | O1-S2-C4-C5 69°; S2-C4-C5-C6 -60°; C4-C5-C6-O7 -45°; C5-C6-O7-H31 84°; O1-S2-C8-C9 44°; hydrogen bond O7-H···O1 2.18 Å | 1.5 |
| 3 | O1-S2-C4-C5 -59°; S2-C4-C5-C6 -75°; C4-C5-C6-O7 84°; C5-C6-O7-H31 -68°; O1-S2-C8-C9 79°; hydrogen bond O7-H···O3 1.96 Å | 6.8 |
| 4 | O1-S2-C4-C5 81°; S2-C4-C5-C6 -57°; C4-C5-C6-O7 -47°; C5-C6-O7-H31 88°; O1-S2-C8-C9 73°; hydrogen bond O7-H···O1 2.13 Å | 8.9 |
| 5 | O1-S2-C4-C5 73°; S2-C4-C5-C6 -174°; C4-C5-C6-O7 -59°; C5-C6-O7-H31 -179°; O1-S2-C8-C9 -49° | 9.7 |

### FC(F)[C@H]1N[C@H]1C(F)(F)F

| conformer | shape | relative energy (kJ/mol) |
| --- | --- | --- |
| 1 | F1-C2-C4-N5 95°; N5-C6-C7-F8 161° | 0.0 |
| 2 | F1-C2-C4-N5 93°; N5-C6-C7-F8 -123° | 14.4 |
| 3 | F1-C2-C4-N5 -30°; N5-C6-C7-F8 -121° | 19.0 |
| 4 | F1-C2-C4-N5 -169°; N5-C6-C7-F8 8° | 19.3 |